Distorted molecules, computed positions (Å) and forces (eV/Å, ±0.009). Atoms in the order of the SMILES, hydrogens last

Nc1ccc(CC(=O)/C=C/C2CC2)cc1

Energy above the relaxed shape: 0.378 eV

Positions:
N1 -2.123 3.068 -2.207
C2 -1.043 2.531 -1.500
C3 -1.067 2.463 -0.107
C4 -0.020 1.867 0.585
C5 1.075 1.324 -0.083
C6 2.209 0.671 0.671
C7 2.601 -0.672 0.077
O8 3.650 -0.790 -0.531
C9 1.694 -1.825 0.214
C10 0.493 -1.776 0.805
C11 -0.435 -2.904 0.906
C12 -1.913 -2.614 0.750
C13 -1.367 -2.968 2.095
C14 1.011 1.441 -1.422
C15 0.053 1.991 -2.176
H16 -1.884 3.411 -3.123
H17 -2.654 3.751 -1.692
H18 -1.909 2.875 0.435
H19 -0.058 1.826 1.666
H20 3.105 1.291 0.635
H21 1.926 0.546 1.717
H22 2.058 -2.742 -0.234
H23 0.141 -0.838 1.222
H24 -0.082 -3.845 0.512
H25 -2.505 -3.348 0.228
H26 -2.189 -1.586 0.568
H27 -1.279 -2.182 2.829
H28 -1.587 -3.946 2.494
H29 1.934 0.987 -2.022
H30 0.085 2.031 -3.257

Forces:
N1 0.009 0.027 0.010
C2 -0.388 0.201 -0.176
C3 -0.002 0.002 0.056
C4 -0.126 0.034 0.432
C5 -0.811 0.299 2.162
C6 0.046 0.009 -0.190
C7 0.005 -0.007 -0.032
O8 -0.003 -0.007 0.012
C9 0.031 0.007 -0.013
C10 -0.011 -0.040 -0.012
C11 -0.021 0.050 0.019
C12 0.014 0.003 0.009
C13 0.007 0.009 -0.002
C14 5.246 -2.594 -3.230
C15 -2.119 1.150 -0.395
H16 -0.009 -0.010 0.024
H17 -0.019 0.005 0.003
H18 0.019 -0.010 -0.016
H19 -0.058 0.029 0.044
H20 -0.015 -0.007 -0.009
H21 -0.031 0.019 -0.033
H22 -0.003 0.008 0.005
H23 -0.012 0.022 0.016
H24 0.012 -0.027 -0.014
H25 -0.010 -0.015 -0.007
H26 -0.001 0.003 0.000
H27 0.000 -0.004 0.001
H28 0.001 -0.003 0.002
H29 -1.916 0.942 1.258
H30 0.169 -0.096 0.078

Bond to hydrogen, length, relaxed length, force on H away from its neighbour:
N1–H16 1.007 1.007 -0.027
N1–H17 1.007 1.007 0.015
C3–H18 1.083 1.083 -0.027
C4–H19 1.082 1.082 0.045
C6–H20 1.090 1.090 -0.016
C6–H21 1.091 1.091 -0.026
C9–H22 1.084 1.084 -0.010
C10–H23 1.085 1.085 0.029
C11–H24 1.080 1.080 0.033
C12–H25 1.078 1.078 0.019
C12–H26 1.080 1.080 0.003
C13–H27 1.079 1.079 -0.002
C13–H28 1.079 1.079 0.003
C14–H29 1.191 1.084 -2.478
C15–H30 1.082 1.082 -0.076

Nc1ccc(/C=C/[C@@H](C=O)C(=O)O)cc1

Energy above the relaxed shape: 5.729 eV

Positions:
N1 3.072 -2.330 -3.369
C2 2.396 -1.619 -2.327
C3 1.113 -1.928 -2.027
C4 0.238 -1.215 -0.978
C5 0.962 -0.058 -0.325
C6 0.116 0.649 0.556
C7 -1.051 0.533 0.940
C8 -1.787 1.391 1.962
C9 -2.540 2.365 1.257
O10 -3.888 2.399 1.319
C11 -2.575 0.592 2.995
O12 -3.051 -0.564 2.939
O13 -2.676 1.391 4.113
C14 2.068 0.212 -0.882
C15 2.883 -0.465 -1.779
H16 2.409 -2.944 -3.882
H17 3.773 -1.751 -3.653
H18 0.560 -2.949 -2.450
H19 -0.860 -1.767 -0.817
H20 0.511 1.576 0.857
H21 -1.671 -0.460 0.576
H22 -0.962 1.895 2.446
H23 -2.217 2.870 0.565
H24 -3.239 0.800 4.708
H25 2.572 1.129 -0.366
H26 3.808 -0.026 -2.093

Forces:
N1 -3.627 -1.376 3.306
C2 0.948 -0.551 -2.427
C3 -6.791 -2.331 2.956
C4 2.443 -2.566 -2.408
C5 -9.170 -6.407 -0.985
C6 6.274 3.250 -0.916
C7 -9.078 -5.278 1.184
C8 2.118 -1.922 0.178
C9 -12.284 -4.308 5.649
O10 6.147 -0.109 0.150
C11 -1.144 -1.723 0.677
O12 1.685 3.759 -0.090
O13 -1.257 -2.495 0.061
C14 7.880 4.871 0.479
C15 -0.305 0.309 0.165
H16 1.640 1.197 -0.054
H17 2.063 0.856 -2.285
H18 1.717 2.810 0.795
H19 3.191 2.042 -0.149
H20 1.269 1.278 0.735
H21 1.254 2.653 1.113
H22 0.105 0.331 0.719
H23 4.240 5.622 -6.966
H24 0.949 1.291 -0.715
H25 -0.630 -1.267 -1.227
H26 0.362 0.067 0.053

Bond to hydrogen, length, relaxed length, force on H away from its neighbour:
N1–H16 1.039 1.006 -1.727
N1–H17 0.953 1.006 2.720
C3–H18 1.236 1.082 -3.362
C4–H19 1.239 1.082 -3.756
C6–H20 1.052 1.087 1.814
C7–H21 1.226 1.081 -3.114
C8–H22 1.081 1.093 0.556
C9–H23 0.916 1.103 9.862
O13–H24 1.010 0.965 -1.705
C14–H25 1.167 1.082 -1.811
C15–H26 1.071 1.081 0.325

O=[N+]([O-])c1ccc(CC[C@@H](O)Cl)cc1

Energy above the relaxed shape: 0.592 eV

Positions:
O1 2.377 2.313 3.366
N2 1.301 2.656 2.749
O3 0.762 3.700 2.742
C4 0.711 1.520 1.973
C5 1.266 0.294 1.965
C6 0.620 -0.722 1.185
C7 -0.527 -0.469 0.466
C8 -1.107 -1.590 -0.314
C9 -0.357 -1.870 -1.636
C10 -0.179 -0.686 -2.496
O11 0.582 -1.079 -3.612
Cl12 -1.798 -0.084 -3.078
C13 -1.061 0.774 0.511
C14 -0.470 1.810 1.245
H15 2.117 0.125 2.539
H16 1.054 -1.705 1.212
H17 -2.148 -1.312 -0.631
H18 -1.200 -2.472 0.260
H19 -0.801 -2.665 -2.179
H20 0.688 -2.188 -1.422
H21 0.249 0.188 -2.003
H22 0.753 -0.330 -4.147
H23 -1.980 0.997 -0.025
H24 -0.894 2.849 1.270

Forces:
O1 -2.224 1.504 -1.045
N2 3.144 -4.548 0.727
O3 -0.708 2.318 0.266
C4 -1.958 2.416 -0.703
C5 -1.254 -1.900 -1.431
C6 1.555 1.096 1.495
C7 0.891 -1.616 0.274
C8 -1.595 1.063 -2.117
C9 1.474 -0.064 1.814
C10 0.045 0.603 -1.510
O11 -0.429 -0.924 1.316
Cl12 -0.052 0.078 0.049
C13 -0.982 2.592 0.147
C14 0.197 0.443 0.238
H15 1.275 -0.491 0.717
H16 0.047 -0.246 -0.114
H17 0.758 -0.225 0.428
H18 0.147 -0.970 0.626
H19 -0.588 -0.630 -0.568
H20 -0.544 0.044 0.059
H21 0.002 -0.209 0.093
H22 0.193 1.081 -0.725
H23 0.149 -0.094 -0.006
H24 0.459 -1.320 -0.033

Bond to hydrogen, length, relaxed length, force on H away from its neighbour:
C5–H15 1.040 1.078 1.518
C6–H16 1.075 1.082 0.241
C8–H17 1.123 1.088 -0.879
C8–H18 1.056 1.091 1.137
C9–H19 1.060 1.090 1.010
C9–H20 1.113 1.092 -0.512
C10–H21 1.091 1.089 -0.125
O11–H22 0.936 0.960 1.314
C13–H23 1.087 1.081 -0.142
C14–H24 1.122 1.078 -1.396

O=C([SiH3])Cc1ccc(F)cc1

Energy above the relaxed shape: 4.364 eV

Positions:
O1 -1.554 0.433 -2.890
C2 -1.187 0.834 -1.819
Si3 0.304 2.139 -1.665
C4 -1.669 0.226 -0.600
C5 -0.611 -0.432 0.266
C6 -0.168 0.307 1.451
C7 0.890 -0.254 2.174
C8 1.444 -1.405 1.791
F9 2.727 -1.904 2.521
C10 1.192 -2.100 0.626
C11 -0.090 -1.482 -0.257
H12 1.539 1.385 -1.846
H13 0.118 3.013 -2.956
H14 0.181 2.628 -0.335
H15 -2.434 -0.605 -0.722
H16 -2.381 0.985 0.074
H17 -0.696 1.067 1.866
H18 1.200 0.176 2.941
H19 1.505 -2.964 0.149
H20 -0.345 -1.976 -0.996

Forces:
O1 -0.411 -0.116 -1.393
C2 1.679 0.908 -0.218
Si3 -1.200 -0.606 -2.497
C4 -4.590 -0.509 4.251
C5 -2.161 6.230 1.476
C6 2.108 -4.792 -1.504
C7 -4.316 -0.735 -5.460
C8 4.895 -4.697 -1.664
F9 -3.487 1.453 -1.417
C10 -5.029 3.456 -1.349
C11 8.715 -0.855 9.421
H12 0.299 -0.112 0.115
H13 0.194 -0.400 1.512
H14 0.111 0.900 0.794
H15 0.747 1.001 -0.827
H16 2.145 -1.349 -1.669
H17 -1.365 2.308 0.627
H18 2.696 3.705 6.784
H19 1.409 -1.478 0.067
H20 -2.440 -4.315 -7.049

Bond to hydrogen, length, relaxed length, force on H away from its neighbour:
Si3–H12 1.458 1.474 0.297
Si3–H13 1.570 1.471 -1.489
Si3–H14 1.422 1.477 1.042
C4–H15 1.136 1.090 -1.146
C4–H16 1.240 1.092 -2.965
C6–H17 1.014 1.082 2.697
C7–H18 0.932 1.079 8.186
C10–H19 1.035 1.080 1.628
C11–H20 0.925 1.082 8.611

CC(=O)NC/C(C=O)=N/O

Energy above the relaxed shape: 0.538 eV

Positions:
C1 0.439 1.611 2.355
C2 -0.123 1.152 1.036
O3 -0.020 1.812 0.013
N4 -0.785 -0.033 1.039
C5 -1.270 -0.585 -0.213
C6 -0.154 -1.007 -1.134
C7 0.326 -0.081 -2.177
O8 1.274 -0.343 -2.904
N9 0.319 -2.193 -0.920
O10 1.354 -2.619 -1.679
H11 -0.124 2.481 2.685
H12 0.394 0.845 3.126
H13 1.470 1.918 2.203
H14 -0.697 -0.645 1.829
H15 -1.888 0.167 -0.702
H16 -2.007 -1.623 0.065
H17 -0.219 0.862 -2.279
H18 1.592 -1.892 -2.297

Forces:
C1 0.006 -0.007 -0.029
C2 -0.009 0.009 0.012
O3 0.003 0.019 -0.029
N4 -0.105 -0.197 -0.002
C5 -1.953 -2.776 0.779
C6 -0.120 -0.122 0.084
C7 0.036 -0.005 -0.030
O8 -0.072 0.007 0.053
N9 0.032 -0.057 -0.016
O10 0.005 0.015 -0.003
H11 -0.006 0.009 0.003
H12 -0.003 -0.004 0.004
H13 -0.007 -0.005 0.004
H14 0.002 0.006 -0.003
H15 -0.097 -0.120 0.040
H16 2.276 3.226 -0.860
H17 0.000 0.001 -0.001
H18 0.013 0.001 -0.006

Bond to hydrogen, length, relaxed length, force on H away from its neighbour:
C1–H11 1.088 1.088 0.011
C1–H12 1.088 1.088 0.006
C1–H13 1.086 1.086 -0.009
N4–H14 1.003 1.003 -0.006
C5–H15 1.089 1.089 -0.046
C5–H16 1.303 1.086 -4.041
C7–H17 1.094 1.094 0.001
O10–H18 0.983 0.983 0.008

CP(C)[C@@](C)(N)C#N

Energy above the relaxed shape: 0.652 eV

Positions:
C1 1.604 0.246 1.479
P2 1.062 -0.422 -0.162
C3 1.420 0.992 -1.128
C4 -0.748 -0.427 0.052
C5 -1.459 -0.747 -1.269
N6 -1.025 -1.418 1.152
C7 -1.150 0.888 0.561
N8 -1.544 1.945 0.882
H9 2.654 0.396 1.539
H10 1.328 -0.401 2.298
H11 1.119 1.317 1.692
H12 2.506 1.207 -1.185
H13 1.010 0.796 -2.130
H14 0.841 1.869 -0.832
H15 -2.567 -0.765 -1.156
H16 -1.090 -1.620 -1.667
H17 -1.256 0.103 -1.922
H18 -0.700 -2.317 0.721
H19 -2.059 -1.556 1.204

Forces:
C1 -2.019 2.148 0.384
P2 1.695 -1.641 1.673
C3 -0.482 1.389 -1.803
C4 -1.177 -0.039 1.113
C5 -1.303 2.882 1.089
N6 -0.402 -1.043 -1.470
C7 -1.257 1.370 0.130
N8 0.709 -1.349 -0.364
H9 1.026 -0.009 -0.330
H10 -0.221 -0.234 0.099
H11 0.880 -2.235 -0.502
H12 -0.764 -0.185 0.046
H13 0.617 -0.007 -0.083
H14 0.376 0.247 0.434
H15 0.816 -0.212 0.123
H16 0.742 -2.014 -0.944
H17 -0.009 -0.225 -0.386
H18 -0.226 0.790 0.781
H19 1.000 0.370 0.011

Bond to hydrogen, length, relaxed length, force on H away from its neighbour:
C1–H9 1.062 1.089 0.994
C1–H10 1.080 1.088 0.272
C1–H11 1.195 1.090 -2.450
C3–H12 1.109 1.089 -0.787
C3–H13 1.100 1.088 -0.153
C3–H14 1.092 1.091 0.117
C5–H15 1.114 1.090 -0.796
C5–H16 1.028 1.090 2.342
C5–H17 1.091 1.089 0.054
N6–H18 1.049 1.013 -1.068
N6–H19 1.044 1.013 -1.038

C=C/C=C/C(=O)OCC(=O)OC

Energy above the relaxed shape: 0.364 eV

Positions:
C1 -1.447 -4.294 -2.308
C2 -0.440 -3.616 -1.828
C3 -0.539 -2.202 -1.487
C4 0.469 -1.446 -1.027
C5 0.275 -0.047 -0.689
O6 -0.751 0.559 -0.817
O7 1.397 0.503 -0.275
C8 1.295 1.867 0.083
C9 0.581 2.017 1.417
O10 0.252 1.103 2.174
O11 0.364 3.313 1.701
C12 -0.239 3.547 2.931
H13 -2.466 -3.866 -2.505
H14 -1.336 -5.401 -2.576
H15 0.515 -4.064 -1.680
H16 -1.540 -1.706 -1.624
H17 1.492 -1.864 -0.824
H18 0.773 2.459 -0.669
H19 2.331 2.241 0.202
H20 -0.329 4.606 3.020
H21 -1.191 3.075 2.995
H22 0.346 3.158 3.800

Forces:
C1 -2.333 -2.632 -1.435
C2 0.832 1.750 0.636
C3 -1.101 0.553 -0.170
C4 1.250 -1.367 0.293
C5 -0.741 -0.416 -0.582
O6 -0.801 0.546 0.014
O7 1.355 0.787 0.496
C8 0.415 0.259 0.516
C9 -0.782 -1.327 1.529
O10 0.775 1.613 -1.639
O11 0.848 -0.668 -1.223
C12 0.376 -0.244 1.903
H13 1.219 -0.289 0.330
H14 -0.156 1.755 0.436
H15 0.543 -0.405 0.087
H16 1.122 -0.529 0.145
H17 -1.176 0.374 -0.335
H18 0.028 -0.129 0.018
H19 -0.607 -0.246 -0.112
H20 -0.119 0.657 0.044
H21 -0.794 -0.288 -0.105
H22 -0.154 0.248 -0.849

Bond to hydrogen, length, relaxed length, force on H away from its neighbour:
C1–H13 1.123 1.082 -1.275
C1–H14 1.144 1.080 -1.815
C2–H15 1.065 1.083 0.669
C3–H16 1.126 1.083 -1.249
C4–H17 1.124 1.081 -1.270
C8–H18 1.090 1.088 -0.096
C8–H19 1.108 1.087 -0.663
C12–H20 1.067 1.083 0.666
C12–H21 1.065 1.086 0.831
C12–H22 1.117 1.086 -0.827

CO/C=C\OCCOC

Energy above the relaxed shape: 0.342 eV

Positions:
C1 -1.559 1.834 0.509
O2 -2.507 0.825 0.895
C3 -2.055 -0.372 1.295
C4 -0.798 -0.748 1.636
O5 0.301 -0.044 1.595
C6 1.444 -0.648 1.016
C7 1.292 -0.897 -0.498
O8 1.245 0.364 -1.127
C9 1.079 0.244 -2.527
H10 -2.146 2.598 0.073
H11 -0.835 1.464 -0.250
H12 -1.029 2.141 1.345
H13 -2.839 -1.070 1.511
H14 -0.718 -1.765 1.998
H15 1.592 -1.606 1.503
H16 2.298 -0.036 1.208
H17 2.096 -1.515 -0.863
H18 0.334 -1.443 -0.684
H19 0.078 -0.272 -2.715
H20 1.089 1.223 -2.929
H21 1.831 -0.399 -3.003

Forces:
C1 -0.084 -1.930 -1.585
O2 -0.300 0.354 -0.539
C3 1.369 0.204 0.641
C4 -2.556 -1.709 -0.335
O5 2.164 2.245 -0.106
C6 -0.803 -1.097 -0.948
C7 -1.236 0.509 0.975
O8 0.517 -0.189 -0.280
C9 -1.505 -1.834 0.483
H10 -0.511 0.863 -0.221
H11 -0.518 0.064 0.516
H12 0.983 0.801 1.523
H13 -0.292 -0.137 -0.071
H14 0.099 -0.268 0.046
H15 0.157 -0.399 0.112
H16 0.302 0.614 0.153
H17 0.544 -0.171 -0.186
H18 0.497 0.252 0.118
H19 1.031 0.774 -0.028
H20 -0.012 0.805 -0.465
H21 0.157 0.252 0.198

Bond to hydrogen, length, relaxed length, force on H away from its neighbour:
C1–H10 1.058 1.085 0.998
C1–H11 1.112 1.089 -0.711
C1–H12 1.036 1.088 1.969
C3–H13 1.072 1.080 0.289
C4–H14 1.082 1.085 0.274
C6–H15 1.085 1.096 0.424
C6–H16 1.068 1.088 0.621
C7–H17 1.078 1.098 0.567
C7–H18 1.118 1.097 -0.568
C9–H19 1.142 1.095 -1.249
C9–H20 1.058 1.085 0.921
C9–H21 1.098 1.094 -0.126